Computed effects of one substituent (isolated molecules, 298.15 K, from a machine-learned potential, ±1.9 kJ/mol):

Bond dissociation enthalpy:

substituent: molecule, product, bond dissociation enthalpy (kJ/mol)
- methylsulfonyl: CS(=O)(=O)CC(N)O, CS(=O)(=O)CC([NH])O + [H], 426
- phenyl: NC(O)Cc1ccccc1, [NH]C(O)Cc1ccccc1 + [H], 426
- 2-furyl: NC(O)Cc1ccco1, [NH]C(O)Cc1ccco1 + [H], 427
- cyanomethyl: N#CCCC(N)O, N#CCCC([NH])O + [H], 428
- methoxycarbonyl: COC(=O)CC(N)O, COC(=O)CC([NH])O + [H], 430

Deprotonation enthalpy:

substituent: molecule, product, deprotonation enthalpy (kJ/mol)
- methylsulfonyl: COC(=O)CC(C)CS(C)(=O)=O, COC(=O)[CH-]C(C)CS(C)(=O)=O, 1493
- carbamoyl: COC(=O)CC(C)CC(N)=O, COC(=O)[CH-]C(C)CC(N)=O, 1494
- ethyl: CCCC(C)CC(=O)OC, CCCC(C)[CH-]C(=O)OC, 1543
- vinyl: C=CCC(C)CC(=O)OC, C=CCC(C)[CH-]C(=O)OC, 1544
- H: COC(=O)CC(C)C, COC(=O)[CH-]C(C)C, 1555

Loss of hydrogen from the alcohol:

substituent: molecule, product, reaction enthalpy (kJ/mol)
- acetyl: CC(=O)COC(=O)C(O)c1ccccc1, CC(=O)COC(=O)C(=O)c1ccccc1 + [H][H], 83
- bromo: O=C(OCBr)C(O)c1ccccc1, O=C(OCBr)C(=O)c1ccccc1 + [H][H], 84
- chloro: O=C(OCCl)C(O)c1ccccc1, O=C(OCCl)C(=O)c1ccccc1 + [H][H], 84
- cyclopropyl: O=C(OCC1CC1)C(O)c1ccccc1, O=C(OCC1CC1)C(=O)c1ccccc1 + [H][H], 86
- aminomethyl: NCCOC(=O)C(O)c1ccccc1, NCCOC(=O)C(=O)c1ccccc1 + [H][H], 88